Conformers (computed, isolated molecules, atoms numbered as in the SMILES, hydrogens last, from a machine-learned potential, ±0.4 kJ/mol)

**O=C(Nc1cccc2ccccc12)[C@@H]1CC[C@@H]2CNCC[C@H]2C1**

conformer: shape, energy above the lowest (kJ/mol)
- 1: O1-C2-N3-C4 3°; C2-N3-C4-C5 -23°; O1-C2-C14-C15 39°, 0.0
- 2: O1-C2-N3-C4 173°; C2-N3-C4-C5 111°; O1-C2-C14-C15 73°, 2.2
- 3: O1-C2-N3-C4 -3°; C2-N3-C4-C5 24°; O1-C2-C14-C15 80°, 2.2
- 4: O1-C2-N3-C4 2°; C2-N3-C4-C5 -25°; O1-C2-C14-C15 39°, 3.4
- 5: O1-C2-N3-C4 -1°; C2-N3-C4-C5 18°; O1-C2-C14-C15 -157°, 5.7

**O=C(Nc1cccc2ccccc12)[C@@H]1CC[C@H]2CNCC[C@H]2C1**

- 1: O1-C2-N3-C4 179°; C2-N3-C4-C5 106°; O1-C2-C14-C15 68°; C2 on C14 equatorial; C18 on C17 equatorial; C21 on C22 axial; C16 on C17 axial; C23 on C22 equatorial, 0.0
- 2: O1-C2-N3-C4 5°; C2-N3-C4-C5 4°; O1-C2-C14-C15 41°; C2 on C14 equatorial; C18 on C17 equatorial; C21 on C22 axial; C16 on C17 axial; C23 on C22 equatorial, 1.8
- 3: O1-C2-N3-C4 -178°; C2-N3-C4-C5 107°; O1-C2-C14-C15 76°; C2 on C14 equatorial; C18 on C17 equatorial; C21 on C22 axial; C16 on C17 axial; C23 on C22 equatorial, 3.1
- 4: O1-C2-N3-C4 -4°; C2-N3-C4-C5 -7°; O1-C2-C14-C15 -126°; C2 on C14 equatorial; C18 on C17 equatorial; C21 on C22 axial; C16 on C17 axial; C23 on C22 equatorial, 6.4
- 5: O1-C2-N3-C4 -2°; C2-N3-C4-C5 23°; O1-C2-C14-C15 -146°, 28.6